Geometry and vibrations of CS(=O)(=O)CC(=O)/N=C\OC(F)(F)F, C5H6F3NO4S, computed (isolated molecules, Å, at the energy minimum):

20
CS(=O)(=O)CC(=O)/N=C\OC(F)(F)F C5H6F3NO4S
H 1.7698 -1.4001 -1.6033
O -0.6813 -2.7378 -1.8215
C -0.3162 1.1062 2.6348
F -0.1003 -0.0419 3.2573
C -1.8006 -0.4565 -1.2624
H -1.6082 0.4641 -0.7187
O 0.1418 1.0799 1.3501
O -0.2075 -1.6917 0.3808
F 0.2778 2.0650 3.3396
H -1.9273 -0.2723 -2.3253
C 1.4683 0.7779 1.1893
C 0.9366 -0.7149 -1.7526
H -2.6715 -0.9669 -0.8574
H 2.0581 0.7417 2.0960
H 0.7266 -0.5826 -2.8105
O 0.8328 1.6635 -1.6088
N 1.9689 0.5648 0.0608
F -1.6070 1.3436 2.5867
C 1.1947 0.6290 -1.1090
S -0.4555 -1.5711 -1.0259

Vibrational wavenumbers, cm⁻¹: 31, 34, 39, 85, 94, 114, 143, 190, 195, 247, 269, 321, 367, 420, 433, 442, 466, 486, 515, 610, 626, 645, 699, 730, 762, 830, 841, 920, 950, 957, 979, 994, 1092, 1140, 1189, 1234, 1244, 1255, 1276, 1324, 1360, 1387, 1432, 1440, 1459, 1462, 1765, 1778, 3064, 3087, 3164, 3170, 3180, 3200
Zero-point energy: 335.8 kJ/mol
Entropy at 298.15 K (vibrations below 60 cm^-1 counted as 60): 498.4 J/(mol K)
Rotational constants (GHz): 1.018, 0.417, 0.359